One bond to hydrogen stretched or pressed, calculated positions (Å) and forces (eV/Å, ±0.009). Atoms in the order of the SMILES, hydrogens last

| molecule | bond | relaxed length (Å) | length (Å) | force on H, away from its neighbour (eV/Å) | energy above the relaxed shape (eV) |
| --- | --- | --- | --- | --- | --- |
| C=CC/C=C/C(C)(C)C | C7–H19 | 1.09 | 1.42 | -4.41 | 0.98 |
| O=[N+]([O-])c1ccc([C@@H]2CC=CCC2)cc1 | C11–H22 | 1.08 | 1.19 | -2.75 | 0.17 |
| COCC[C@@H](N)S(C)(=O)=O | C3–H14 | 1.10 | 1.32 | -3.69 | 0.50 |
| C=C[C@@H](C[C@H](C=C)[C@H]1CO1)C1CCC1 | C14–H33 | 1.09 | 1.42 | -4.43 | 0.98 |
| C[Si](C)(C)CC(=O)O | C4–H16 | 1.08 | 1.19 | -2.62 | 0.16 |
| CC(=N)CCCO | C4–H12 | 1.10 | 0.96 | 6.25 | 0.36 |

# C=CC/C=C/C(C)(C)C

atom x y z Fx Fy Fz
C1 3.44 2.47 -0.98 0.01 0.02 0.02
C2 2.13 2.24 -0.89 0.01 0.01 0.01
C3 1.42 1.09 -1.55 -0.01 -0.02 -0.01
C4 0.79 0.18 -0.53 0.01 -0.02 0.05
C5 -0.52 -0.03 -0.43 -0.09 0.12 0.01
C6 -1.23 -0.92 0.57 -0.19 -0.29 0.28
C7 -2.20 -0.05 1.38 -1.74 -2.01 2.17
C8 -0.26 -1.61 1.51 0.04 -0.04 0.00
C9 -2.03 -1.97 -0.21 0.01 -0.03 -0.03
H10 4.08 1.82 -1.56 0.00 0.00 0.00
H11 3.90 3.31 -0.48 -0.01 -0.02 -0.01
H12 1.51 2.90 -0.29 0.01 0.00 -0.01
H13 2.14 0.54 -2.15 0.00 0.00 -0.01
H14 0.64 1.47 -2.21 -0.01 0.01 -0.01
H15 1.47 -0.31 0.15 0.00 0.01 0.00
H16 -1.18 0.48 -1.13 0.01 -0.01 -0.01
H17 -2.90 0.46 0.72 -0.19 -0.17 0.17
H18 -1.66 0.70 1.95 -0.14 -0.18 0.21
H19 -2.94 -0.86 2.28 2.29 2.53 -2.80
H20 0.44 -2.25 0.97 -0.01 0.02 0.00
H21 -0.82 -2.25 2.21 -0.01 0.02 -0.02
H22 0.31 -0.89 2.10 0.00 0.00 0.00
H23 -2.73 -1.49 -0.90 -0.01 0.00 0.00
H24 -2.60 -2.59 0.48 0.01 0.03 0.01
H25 -1.37 -2.61 -0.79 0.01 0.01 -0.01

# O=[N+]([O-])c1ccc([C@@H]2CC=CCC2)cc1

atom x y z Fx Fy Fz
O1 0.35 -5.50 0.43 -0.01 0.01 0.00
N2 1.02 -4.68 -0.18 0.02 -0.01 -0.01
O3 1.99 -4.95 -0.88 -0.01 0.00 0.00
C4 0.62 -3.27 -0.09 -0.03 0.01 0.02
C5 1.37 -2.31 -0.76 0.02 -0.02 -0.01
C6 0.99 -0.98 -0.66 0.00 0.00 0.00
C7 -0.12 -0.60 0.10 0.00 0.02 0.01
C8 -0.53 0.84 0.20 0.01 0.00 0.02
C9 -0.91 1.43 -1.16 -0.02 -0.03 0.01
C10 -1.11 2.92 -1.09 -0.03 0.15 -0.01
C11 -0.70 3.67 -0.06 -0.49 2.46 -0.03
C12 0.04 3.11 1.12 0.01 0.12 0.05
C13 0.56 1.70 0.85 -0.02 -0.02 -0.04
C14 -0.85 -1.59 0.76 0.00 -0.01 -0.01
C15 -0.48 -2.93 0.68 0.02 0.00 -0.02
H16 2.22 -2.62 -1.34 0.00 0.01 0.00
H17 1.57 -0.23 -1.19 0.00 0.00 0.01
H18 -1.41 0.90 0.85 0.00 0.00 -0.01
H19 -0.13 1.20 -1.89 0.00 0.00 0.00
H20 -1.81 0.95 -1.53 0.02 0.02 0.01
H21 -1.63 3.39 -1.92 0.00 -0.01 0.00
H22 -0.93 4.84 -0.07 0.52 -2.70 0.01
H23 0.87 3.77 1.37 -0.01 -0.02 -0.01
H24 -0.61 3.10 1.99 0.00 0.00 0.00
H25 0.91 1.24 1.77 0.00 0.01 0.00
H26 1.42 1.75 0.17 0.01 0.00 -0.01
H27 -1.71 -1.32 1.35 0.00 0.00 0.00
H28 -1.03 -3.71 1.19 0.00 -0.01 0.01

# COCC[C@@H](N)S(C)(=O)=O

atom x y z Fx Fy Fz
C1 -1.62 1.48 -2.65 0.01 -0.01 -0.05
O2 -1.25 0.74 -1.50 0.04 0.34 0.28
C3 -0.69 1.57 -0.51 -2.25 1.82 0.80
C4 -0.27 0.68 0.65 -0.18 0.12 0.08
C5 0.85 -0.25 0.23 0.03 -0.01 -0.03
N6 2.08 0.48 0.02 -0.01 0.00 -0.03
S7 1.15 -1.52 1.48 -0.04 -0.02 0.06
C8 -0.31 -2.53 1.51 0.00 0.01 -0.03
O9 1.28 -0.87 2.76 0.00 0.00 -0.02
O10 2.22 -2.34 0.99 0.02 0.00 -0.02
H11 -2.03 0.78 -3.37 0.01 -0.01 0.00
H12 -2.37 2.23 -2.41 0.00 0.00 0.04
H13 -0.75 1.97 -3.09 0.00 0.00 0.00
H14 -1.58 2.45 -0.10 2.53 -2.43 -1.13
H15 0.17 2.11 -0.91 -0.17 0.16 0.04
H16 -1.14 0.12 0.98 0.01 0.00 0.00
H17 0.07 1.29 1.49 0.00 0.00 -0.02
H18 0.58 -0.79 -0.68 0.01 -0.01 -0.01
H19 2.82 -0.15 -0.28 -0.01 0.01 0.00
H20 2.38 0.91 0.88 0.01 0.01 0.01
H21 -1.15 -1.95 1.90 0.00 0.00 0.00
H22 -0.08 -3.35 2.17 0.00 -0.01 0.01
H23 -0.51 -2.89 0.50 0.00 0.01 0.02

# C=C[C@@H](C[C@H](C=C)[C@H]1CO1)C1CCC1

atom x y z Fx Fy Fz
C1 -1.03 2.36 -0.95 0.01 -0.04 0.00
C2 -0.36 1.98 0.14 -0.01 0.04 -0.01
C3 0.36 0.67 0.34 -0.02 0.03 0.04
C4 0.06 -0.38 -0.71 0.02 -0.01 0.00
C5 -1.36 -0.95 -0.64 0.00 0.03 0.00
C6 -1.55 -1.81 0.57 -0.03 -0.02 0.04
C7 -2.44 -1.58 1.54 0.04 -0.01 -0.03
C8 -1.64 -1.75 -1.89 -0.02 0.01 -0.01
C9 -2.94 -1.70 -2.55 0.01 -0.02 -0.01
O10 -1.81 -0.99 -3.08 0.00 0.00 0.01
C11 1.86 0.93 0.43 -0.02 0.22 -0.17
C12 2.78 -0.21 0.91 -0.06 0.06 0.10
C13 3.62 0.84 1.66 0.14 0.21 -0.02
C14 2.40 1.79 1.60 0.71 3.46 -0.77
H15 -1.15 1.72 -1.81 0.00 0.01 0.01
H16 -1.48 3.34 -1.00 0.00 0.01 0.00
H17 -0.28 2.67 0.97 0.01 0.00 -0.01
H18 0.05 0.27 1.32 -0.01 -0.01 0.00
H19 0.23 0.03 -1.71 0.00 0.01 -0.01
H20 0.77 -1.21 -0.60 0.00 0.00 -0.01
H21 -2.08 -0.13 -0.61 0.01 -0.01 0.01
H22 -0.89 -2.67 0.66 0.00 0.01 0.00
H23 -3.10 -0.72 1.49 -0.01 0.01 0.00
H24 -2.53 -2.23 2.39 -0.01 0.00 0.00
H25 -1.04 -2.64 -2.02 0.01 -0.01 0.00
H26 -3.71 -1.07 -2.13 -0.01 0.01 0.00
H27 -3.28 -2.53 -3.15 0.01 0.01 0.01
H28 2.21 1.33 -0.52 0.00 -0.03 0.02
H29 3.28 -0.82 0.16 0.00 0.05 0.00
H30 2.25 -0.86 1.60 0.00 -0.01 0.01
H31 4.44 1.21 1.04 -0.01 -0.03 0.01
H32 4.01 0.58 2.64 -0.01 0.03 0.01
H33 2.64 3.17 1.36 -0.79 -4.29 0.80
H34 1.77 1.68 2.48 0.03 0.30 -0.01

# C[Si](C)(C)CC(=O)O

atom x y z Fx Fy Fz
C1 -1.77 0.79 -1.32 0.01 0.01 0.02
Si2 -0.54 0.19 -0.05 -0.12 0.04 0.03
C3 -1.33 -1.04 1.11 -0.02 0.01 -0.02
C4 0.19 1.62 0.90 -1.71 1.20 1.07
C5 0.85 -0.69 -1.00 0.03 -0.01 0.03
C6 1.95 -1.09 -0.09 -0.01 -0.01 -0.01
O7 1.97 -2.08 0.61 0.00 0.00 0.00
O8 2.96 -0.19 -0.08 0.02 0.01 0.02
H9 -1.31 1.51 -2.00 0.00 0.01 0.00
H10 -2.15 -0.03 -1.92 -0.01 -0.01 -0.01
H11 -2.61 1.28 -0.84 0.01 -0.01 0.00
H12 -0.58 -1.49 1.76 0.01 -0.01 0.01
H13 -1.82 -1.84 0.56 0.02 0.01 0.01
H14 -2.07 -0.55 1.74 0.01 0.00 0.00
H15 0.72 2.30 0.23 -0.06 0.07 0.04
H16 -0.67 2.24 1.45 1.89 -1.36 -1.21
H17 0.89 1.27 1.65 -0.05 0.05 0.07
H18 1.22 -0.03 -1.79 0.01 0.01 -0.01
H19 0.42 -1.59 -1.45 0.00 0.00 0.00
H20 3.60 -0.52 0.57 -0.02 0.01 -0.02

# CC(=N)CCCO

atom x y z Fx Fy Fz
C1 1.08 2.06 -0.94 -0.02 -0.02 0.00
C2 0.22 0.85 -0.70 -0.11 0.07 -0.05
N3 -0.33 0.17 -1.63 0.00 0.01 -0.05
C4 0.04 0.46 0.74 -5.29 1.61 -2.09
C5 -0.99 -0.64 1.01 -0.13 0.04 -0.04
C6 -0.44 -2.05 0.88 0.00 0.00 0.01
O7 0.18 -2.32 -0.36 0.03 -0.03 0.02
H8 1.15 2.30 -1.99 0.02 0.00 0.00
H9 2.08 1.89 -0.54 0.01 0.01 0.00
H10 0.67 2.92 -0.41 0.00 -0.01 -0.01
H11 -0.12 0.56 -2.55 0.00 -0.01 0.02
H12 0.90 0.20 1.08 5.59 -1.69 2.23
H13 -0.24 1.36 1.28 -0.10 0.03 -0.04
H14 -1.37 -0.53 2.02 0.00 -0.01 -0.02
H15 -1.83 -0.52 0.33 0.01 -0.02 0.02
H16 0.32 -2.22 1.66 0.01 -0.01 0.00
H17 -1.25 -2.77 1.06 0.00 0.00 0.00
H18 -0.17 -1.69 -1.00 -0.02 0.02 -0.02